Computed bond lengths and angles (gas phase, atoms numbered as in the SMILES, hydrogens last):

CO[C@@H]1OC[C@H](N)[C@@H](O[C@@H]([C@H]2O[C@@H]2C(C)(F)F)C(C)(C)C)[C@@H]1OC

bond: length (Å)
C1-O2: 1.418
O2-C3: 1.383
C3-O4: 1.409
O4-C5: 1.422
C5-C6: 1.526
C6-N7: 1.457
C6-C8: 1.532
C8-O9: 1.424
O9-C10: 1.418
C10-C11: 1.510
C11-O12: 1.437
O12-C13: 1.424
C13-C14: 1.506
C14-C15: 1.501
C14-F16: 1.369
C14-F17: 1.362
C10-C18: 1.543
C18-C19: 1.530
C18-C20: 1.528
C18-C21: 1.527
C8-C22: 1.531
C22-O23: 1.409
O23-C24: 1.417
C22-C3: 1.525
C13-C11: 1.457

angle: value (degrees)
C1-O2-C3: 112.7
O2-C3-O4: 109.1
O2-C3-C22: 109.6
O4-C3-C22: 110.6
C3-O4-C5: 110.5
O4-C5-C6: 111.5
C5-C6-N7: 115.1
C5-C6-C8: 109.2
N7-C6-C8: 109.1
C6-C8-O9: 111.0
C6-C8-C22: 112.1
O9-C8-C22: 105.5
C8-O9-C10: 115.1
O9-C10-C11: 108.9

CO[C@@H]1OC[C@@](O)(C(N)=O)[C@](C#N)(/C=N/OB(O)O)[C@@H]1OC

bond: length (Å)
C1-O2: 1.421
O2-C3: 1.385
C3-O4: 1.416
O4-C5: 1.423
C5-C6: 1.528
C6-O7: 1.393
C6-C8: 1.538
C8-N9: 1.342
C8=O10: 1.223
C6-C11: 1.598
C11-C12: 1.469
C12#N13: 1.156
C11-C14: 1.509
C14=N15: 1.269
N15-O16: 1.392
O16-B17: 1.394
B17-O18: 1.353
B17-O19: 1.357
C11-C20: 1.544
C20-O21: 1.399
O21-C22: 1.420
C20-C3: 1.547

angle: value (degrees)
C1-O2-C3: 112.6
O2-C3-O4: 112.0
O2-C3-C20: 107.8
O4-C3-C20: 112.0
C3-O4-C5: 111.9
O4-C5-C6: 108.9
C5-C6-O7: 108.2
C5-C6-C8: 113.0
C5-C6-C11: 108.4
O7-C6-C8: 107.4
O7-C6-C11: 110.4
C8-C6-C11: 109.5
C6-C8-N9: 116.8
C6-C8-O10: 118.9

CO[C@@H]1OC[C@]2(C)CCCCC[C@H]2S1

bond: length (Å)
C1-O2: 1.420
O2-C3: 1.397
C3-O4: 1.397
O4-C5: 1.422
C5-C6: 1.534
C6-C7: 1.525
C6-C8: 1.539
C8-C9: 1.529
C9-C10: 1.536
C10-C11: 1.526
C11-C12: 1.529
C12-C13: 1.526
C13-S14: 1.823
S14-C3: 1.804
C13-C6: 1.541

angle: value (degrees)
C1-O2-C3: 112.2
O2-C3-O4: 112.2
O2-C3-S14: 108.6
O4-C3-S14: 112.8
C3-O4-C5: 113.9
O4-C5-C6: 114.7
C5-C6-C7: 108.9
C5-C6-C8: 104.8
C5-C6-C13: 107.9
C7-C6-C8: 112.0
C7-C6-C13: 113.6
C8-C6-C13: 109.3
C6-C8-C9: 118.3
C8-C9-C10: 117.3